Geometry, computed (isolated molecules, Å, at the energy minimum):

19
C9H7NO2
H -2.4242 1.9033 -0.2117
O -2.6687 2.2537 2.1372
C 1.2636 -1.2371 -3.2089
C -1.0727 0.9305 1.1310
C 0.0119 0.0859 1.3088
C 0.1291 -0.1801 -1.0764
H -1.3303 0.8947 -2.2197
H 2.6778 -1.0050 -0.1537
C -1.5791 1.2407 -0.1200
C 0.7415 -0.7503 -2.2355
C -0.9661 0.6765 -1.2269
O -1.2370 1.2421 3.4097
H 1.7185 -1.6602 -4.0700
C 0.6306 -0.4842 0.2026
H 1.5924 -2.3783 -0.0702
H 2.0516 -1.5324 1.4147
N -1.7079 1.5203 2.3167
H 0.3641 -0.1183 2.3082
C 1.8049 -1.4018 0.3641

Structure: C#Cc1ccc([N+](=O)[O-])cc1C

20
C9H8N2O
H -3.1183 0.4886 -2.2868
C 2.9255 -0.9538 -0.0010
H -0.6850 0.2062 -2.0439
C -1.2969 0.3402 -1.1614
H 0.0770 -1.5589 -1.2636
H -1.2084 0.7459 2.1843
C 0.7060 0.1909 0.3593
H -3.6191 1.0672 1.7425
C -2.6673 0.5284 -1.3037
C 3.4922 -0.0426 0.9871
C -2.9416 0.8529 0.9262
N -3.4955 0.7753 -0.2884
H 3.0762 -1.9814 0.3318
H 3.4682 -0.8429 -0.9407
C -1.5889 0.6747 1.1749
C 1.4625 -0.7289 -0.2536
N 3.9316 0.6814 1.7730
C -0.7257 0.3947 0.1132
O 1.0346 -1.6247 -1.1799
H 1.1729 0.7867 1.1306

Structure: N#CC/C(O)=C/c1ccncc1